Vibrations (computed, gas phase, harmonic):

O=C(OCC1CC1)c1cccc(C2CC2)c1, C14H16O2:

Frequencies (harmonic, cm-1): 14, 24, 39, 64, 79, 122, 131, 168, 200, 246, 269, 302, 334, 394, 433, 447, 453, 505, 544, 581, 677, 705, 764, 766, 779, 800, 822, 830, 832, 846, 858, 925, 937, 938, 948, 954, 960, 1003, 1015, 1019, 1034, 1055, 1055, 1079, 1082, 1092, 1110, 1131, 1133, 1148, 1184, 1203, 1204, 1205, 1217, 1224, 1246, 1293, 1315, 1329, 1342, 1384, 1409, 1442, 1471, 1474, 1476, 1492, 1512, 1521, 1526, 1630, 1657, 1771, 3073, 3130, 3145, 3146, 3149, 3150, 3153, 3176, 3195, 3196, 3203, 3222, 3232, 3233, 3245, 3246
Zero-point energy: 168.8 kcal/mol
Entropy at 298.15 K (vibrations below 60 cm^-1 counted as 60): 514.1 J/(mol K)
Rotational constants (GHz): 1.397, 0.221, 0.201

CN(C)c1cccc(C(F)F)c1C(N)=O, C10H12F2N2O:

Frequencies (harmonic, cm-1): 51, 63, 81, 115, 150, 158, 177, 197, 225, 281, 299, 322, 326, 359, 374, 392, 442, 473, 505, 547, 556, 586, 603, 609, 652, 711, 767, 790, 802, 836, 898, 930, 998, 1006, 1078, 1088, 1097, 1121, 1131, 1140, 1162, 1186, 1193, 1212, 1239, 1283, 1312, 1352, 1371, 1392, 1406, 1449, 1475, 1492, 1495, 1507, 1509, 1515, 1532, 1627, 1633, 1642, 1747, 2976, 2987, 3087, 3091, 3136, 3151, 3168, 3193, 3220, 3233, 3553, 3695
Zero-point energy: 134.6 kcal/mol
Entropy at 298.15 K (vibrations below 60 cm^-1 counted as 60): 492.2 J/(mol K)
Rotational constants (GHz): 0.950, 0.489, 0.357

CS/N=C/C=C\OC(C)=O, C6H9NO2S:

Frequencies (harmonic, cm-1): 31, 44, 62, 78, 122, 144, 159, 169, 221, 231, 341, 395, 446, 498, 596, 618, 662, 745, 799, 805, 941, 951, 972, 981, 992, 998, 1071, 1072, 1182, 1241, 1252, 1346, 1356, 1407, 1423, 1466, 1480, 1487, 1490, 1605, 1692, 1826, 3053, 3067, 3085, 3142, 3148, 3156, 3187, 3212, 3243
Zero-point energy: 91.0 kcal/mol
Entropy at 298.15 K (vibrations below 60 cm^-1 counted as 60): 462.7 J/(mol K)
Rotational constants (GHz): 3.868, 0.351, 0.323